# Heart of single atoms of C, C20, computed

Start (Å):
C -0.00 1.69 -0.02
C 0.71 3.20 0.03
C 2.19 4.01 -0.05
C 3.81 3.89 -0.02
C 5.11 2.83 -0.10
C 5.57 1.37 -0.07
C 4.98 -0.29 0.01
C 3.87 -1.49 0.04
C 2.73 -2.75 0.02
C 1.47 -3.74 -0.08
C 0.36 -5.12 -0.02
C -1.40 -3.89 0.04
C -2.68 -2.69 -0.07
C -3.96 -1.52 -0.06
C -5.02 -0.24 0.02
C -5.50 1.31 -0.07
C -4.93 2.84 0.02
C -3.89 4.00 0.02
C -2.10 3.98 0.07
C -0.76 3.20 -0.08

Relaxed: C20
Energy released: 50.4 eV, ±2%

Relaxed positions (Å):
C (0.11, 4.11, -2.05); C (1.44, 3.94, -1.86); C (2.52, 3.46, -1.51); C (3.45, 2.64, -0.98); C (3.97, 1.69, -0.40); C (4.14, 0.53, 0.28); C (3.92, -0.52, 0.86); C (3.27, -1.57, 1.41); C (2.38, -2.34, 1.77); C (1.16, -2.88, 1.99); C (-0.06, -3.06, 2.00); C (-1.39, -2.88, 1.81); C (-2.46, -2.41, 1.47); C (-3.39, -1.58, 0.94); C (-3.92, -0.63, 0.37); C (-4.09, 0.53, -0.30); C (-3.86, 1.59, -0.88); C (-3.21, 2.64, -1.44); C (-2.32, 3.39, -1.80); C (-1.10, 3.94, -2.03)


# House of single atoms of O and P, P8O8

Start (Å):
O -3.38 0.07 0.02
P -1.81 -0.01 0.03
O -0.28 -0.02 0.01
P 1.37 -0.05 -0.08
O 3.00 0.04 0.06
P 3.47 1.27 0.03
O 3.45 2.70 0.01
P 3.52 4.30 0.03
O 2.35 5.61 0.04
P 1.25 6.70 0.03
O 0.23 7.90 -0.04
P -0.95 7.01 0.02
O -2.05 5.90 0.05
P -3.25 4.73 -0.10
O -3.39 3.28 0.13
P -3.45 1.53 0.14

Relaxed: P5O5 and P3O3
Energy released: 503 kcal/mol, ±2%

Relaxed positions (Å):
O (-4.06, 0.98, -1.91); P (-1.13, 1.41, -1.65); O (-0.23, 0.77, -0.39); P (1.41, 0.93, -0.31); O (4.26, 1.48, -0.06); P (4.40, 2.82, 0.51); O (2.90, 3.43, 0.78); P (1.45, 2.80, 0.53); O (0.38, 3.73, 0.92); P (0.50, 6.17, -0.53); O (1.64, 7.04, -0.12); P (-1.07, 6.56, 1.00); O (-2.03, 5.27, 0.53); P (-2.35, 3.96, 1.41); O (-2.91, 2.94, 0.52); P (-3.07, 0.65, -0.85)

Heated to 2200 K, 1.5 ps at each temperature: P4O4, P2O3 and P2O


# Pair of linked rings of single atoms of H and O, H12O12

Start (Å):
O (1.83, 0.01, 0.03); H (1.59, 0.92, -0.09); O (0.94, 1.54, -0.02); H (0.03, 1.74, -0.04); O (-0.84, 1.67, -0.15); H (-1.73, 0.90, -0.06); O (-1.84, 0.01, -0.07); H (-1.60, -0.86, 0.02); O (-0.99, -1.62, 0.06); H (-0.11, -1.78, 0.00); O (0.80, -1.61, -0.00); H (1.49, -0.90, -0.04); O (3.69, -0.02, 0.06); H (3.37, 0.03, 0.83); O (2.77, -0.01, 1.48); H (1.80, 0.03, 1.75); O (1.04, -0.07, 1.54); H (0.28, 0.03, 0.94); O (0.13, -0.03, -0.02); H (0.20, -0.10, -0.88); O (0.99, -0.05, -1.64); H (1.83, 0.01, -1.87); O (2.78, -0.02, -1.62); H (3.40, 0.08, -0.91)

Relaxed: 2 H2O2, H2O (water), HO2 and 5 HO
Energy released: 5565 kJ/mol, ±2%

Relaxed positions (Å):
O 2.37 -0.62 0.14
H 1.51 0.95 -0.08
O 1.15 1.64 -0.68
H -0.60 2.19 -0.65
O -1.57 2.39 -0.66
H -2.66 0.99 -0.10
O -3.17 0.21 0.23
H -2.02 -0.98 1.11
O -1.32 -1.53 1.50
H -1.07 -2.15 0.81
O 0.29 -2.06 -0.98
H 1.83 -1.38 -0.12
O 5.07 0.58 0.50
H 4.45 0.01 0.99
O 2.93 -1.02 1.41
H 2.21 -0.73 2.02
O 0.67 -0.14 2.63
H -0.08 -0.68 2.27
O -0.32 -1.20 -1.77
H 0.32 -0.45 -1.89
O 1.26 0.96 -1.95
H 2.23 1.02 -2.11
O 3.98 0.98 -2.10
H 4.36 0.88 -1.19

Heated to 2200 K, 1.5 ps at each temperature: 3 H2O2, H2O, HO2 and 3 HO


# Stick-man of single atoms of Al, Cl and H, Al4H4Cl10

Start (Å):
Cl (0.73, 1.35, -0.08); Cl (-0.82, 1.24, -0.05); Cl (-1.48, -0.13, 0.06); Al (-0.85, -1.35, 0.01); Al (0.75, -1.39, 0.15); Cl (-0.00, -3.18, -0.01); H (-0.00, -4.70, -0.03); Al (0.10, -6.31, -0.11); H (-3.54, -2.08, 0.05); Cl (-2.13, -2.56, 0.01); Cl (2.26, -2.09, 0.01); Cl (3.76, -1.40, 0.01); Al (-2.60, -10.60, 0.07); Cl (-2.02, -9.38, -0.00); Cl (-1.18, -8.17, -0.10); H (1.12, -8.14, -0.01); H (1.86, -9.25, 0.03); Cl (2.56, -10.44, -0.08)

Relaxed: Al2H2Cl3, AlHCl3, Cl2, AlCl and HCl
Energy released: 9954 kJ/mol, ±2%

Relaxed positions (Å):
Cl (2.47, 0.55, -1.24); Cl (-0.69, 0.07, -1.49); Cl (-2.27, -1.52, 1.31); Al (-0.79, -1.57, -0.18); Al (1.21, -3.02, 0.39); Cl (0.69, -4.43, 2.15); H (1.08, -4.50, -0.58); Al (0.54, -5.76, 0.37); H (-1.98, -4.12, -1.19); Cl (-1.99, -3.01, -1.87); Cl (3.27, -2.72, 0.52); Cl (4.43, 0.62, -0.86); Al (-3.21, -9.08, -1.02); Cl (-4.23, -8.62, 0.81); Cl (-1.52, -5.97, -0.13); H (1.46, -7.01, 0.42); H (0.58, -9.09, 1.02); Cl (-0.55, -9.40, 1.52)

Heated to 2200 K, 1.5 ps at each temperature: AlHCl2, AlCl2, AlHCl, Cl2 (chlorine), 2 HCl and AlCl